# Proton affinities of CC(=O)CCC(N)O, calculated (isolated molecules, 298.15 K, from a machine-learned potential, ±0.5 kcal/mol)

ion formed          atom  proton affinity (kcal/mol)
CC(=O)CCC([NH3+])O  N     227.9
CC(=O)CCC(N)[OH2+]  O     215.7